Calculated tautomeric equilibria (gas phase, 298.15 K, ±2 kJ/mol)

{"tautomer_a": "COc1cc(F)n[nH]1", "tautomer_b": "COc1cc(F)[nH]n1", "delta_h_a_to_b_kj_per_mol": 3.8, "delta_g_a_to_b_kj_per_mol": 3.8}
{"tautomer_a": "O=[N+]([O-])C1CCCCC1C(F)(F)F", "tautomer_b": "[O-][N+](O)=C1CCCCC1C(F)(F)F", "delta_h_a_to_b_kj_per_mol": 51.8, "delta_g_a_to_b_kj_per_mol": 51.1}
{"tautomer_a": "CP(C)N1CC1C(=O)O", "tautomer_b": "CP(C)N1CC1=C(O)O", "delta_h_a_to_b_kj_per_mol": 164.7, "delta_g_a_to_b_kj_per_mol": 159.2}
{"tautomer_a": "CSc1cc2ccc(C(N)=O)cc2o1", "tautomer_b": "CSc1cc2ccc(C(=N)O)cc2o1", "delta_h_a_to_b_kj_per_mol": 48.0, "delta_g_a_to_b_kj_per_mol": 50.6}
{"tautomer_a": "Nc1ccc(C(CCO)C(=O)O)cc1", "tautomer_b": "Nc1ccc(C(CCO)=C(O)O)cc1", "delta_h_a_to_b_kj_per_mol": 84.6, "delta_g_a_to_b_kj_per_mol": 85.8}
{"tautomer_a": "CC(=O)Nc1cccc2cc(C(F)(F)F)[nH]c12", "tautomer_b": "CC(O)=Nc1cccc2cc(C(F)(F)F)[nH]c12", "delta_h_a_to_b_kj_per_mol": 48.2, "delta_g_a_to_b_kj_per_mol": 49.1}
{"tautomer_a": "CC(=O)Nc1cccc2cc(C(F)(F)F)[nH]c12", "tautomer_b": "C=C(O)Nc1cccc2cc(C(F)(F)F)[nH]c12", "delta_h_a_to_b_kj_per_mol": 104.6, "delta_g_a_to_b_kj_per_mol": 106.4}
{"tautomer_a": "CC(C)CNC(=O)C(C=O)CCl", "tautomer_b": "CC(C)CNC(O)=C(C=O)CCl", "delta_h_a_to_b_kj_per_mol": 2.1, "delta_g_a_to_b_kj_per_mol": 6.4}
{"tautomer_a": "CC(C)CNC(=O)C(C=O)CCl", "tautomer_b": "CC(C)CNC(=O)C(=CO)CCl", "delta_h_a_to_b_kj_per_mol": -17.9, "delta_g_a_to_b_kj_per_mol": -13.0}
{"tautomer_a": "CC(C)CNC(=O)C(C=O)CCl", "tautomer_b": "CC(C)CN=C(O)C(C=O)CCl", "delta_h_a_to_b_kj_per_mol": 69.1, "delta_g_a_to_b_kj_per_mol": 69.5}
{"tautomer_a": "CC(C)CNC(=O)C(C=O)CCl", "tautomer_b": "CC(C)CN=C(O)C(=CO)CCl", "delta_h_a_to_b_kj_per_mol": 41.9, "delta_g_a_to_b_kj_per_mol": 46.6}
{"tautomer_a": "CC(=O)N1CC(C#N)CC1=O", "tautomer_b": "CC(=O)N1CC(C#N)C=C1O", "delta_h_a_to_b_kj_per_mol": 76.2, "delta_g_a_to_b_kj_per_mol": 76.8}
{"tautomer_a": "CC(=O)N1CC(C#N)CC1=O", "tautomer_b": "C=C(O)N1CC(C#N)C=C1O", "delta_h_a_to_b_kj_per_mol": 186.1, "delta_g_a_to_b_kj_per_mol": 187.9}
{"tautomer_a": "CC(=O)N1CC(C#N)CC1=O", "tautomer_b": "C=C(O)N1CC(C#N)CC1=O", "delta_h_a_to_b_kj_per_mol": 72.3, "delta_g_a_to_b_kj_per_mol": 75.0}
{"tautomer_a": "CC(=O)OC1CN(C(F)(F)F)CCO1", "tautomer_b": "C=C(O)OC1CN(C(F)(F)F)CCO1", "delta_h_a_to_b_kj_per_mol": 104.9, "delta_g_a_to_b_kj_per_mol": 107.1}
{"tautomer_a": "CNC(=O)CCC(C)=O", "tautomer_b": "C=C(O)CCC(O)=NC", "delta_h_a_to_b_kj_per_mol": 102.3, "delta_g_a_to_b_kj_per_mol": 108.9}
{"tautomer_a": "CNC(=O)CCC(C)=O", "tautomer_b": "CN=C(O)CCC(C)=O", "delta_h_a_to_b_kj_per_mol": 54.4, "delta_g_a_to_b_kj_per_mol": 57.3}
{"tautomer_a": "CNC(=O)CCC(C)=O", "tautomer_b": "CNC(O)=CC=C(C)O", "delta_h_a_to_b_kj_per_mol": 133.5, "delta_g_a_to_b_kj_per_mol": 138.8}
{"tautomer_a": "CNC(=O)CCC(C)=O", "tautomer_b": "CNC(O)=CCC(C)=O", "delta_h_a_to_b_kj_per_mol": 91.3, "delta_g_a_to_b_kj_per_mol": 96.1}
{"tautomer_a": "CS(=O)C=CC(=O)Cc1ccc(Cl)cc1", "tautomer_b": "CS(=O)C=CC(O)=Cc1ccc(Cl)cc1", "delta_h_a_to_b_kj_per_mol": 7.5, "delta_g_a_to_b_kj_per_mol": 12.4}
{"tautomer_a": "COC(=O)c1cc(CN)n[nH]1", "tautomer_b": "COC(O)=C1C=C(CN)N=N1", "delta_h_a_to_b_kj_per_mol": 133.2, "delta_g_a_to_b_kj_per_mol": 134.5}
{"tautomer_a": "COC(=O)c1cc(CN)n[nH]1", "tautomer_b": "COC(=O)C1C=C(CN)N=N1", "delta_h_a_to_b_kj_per_mol": 130.8, "delta_g_a_to_b_kj_per_mol": 130.3}
{"tautomer_a": "COC(=O)c1cc(CN)n[nH]1", "tautomer_b": "COC(=O)c1cc(CN)[nH]n1", "delta_h_a_to_b_kj_per_mol": 3.7, "delta_g_a_to_b_kj_per_mol": 4.5}